Conformers, computed (isolated molecules, atoms numbered as in the SMILES, hydrogens last, ±0.4 kJ/mol)

COCO[SiH2]N

| conformer | shape | relative energy (kJ/mol) |
| --- | --- | --- |
| 1 | C1-O2-C3-O4 68°; O2-C3-O4-Si5 61°; C3-O4-Si5-N6 -83°; O4-Si5-N6-H14 -82° | 0.0 |
| 2 | C1-O2-C3-O4 -67°; O2-C3-O4-Si5 -61°; C3-O4-Si5-N6 -156°; O4-Si5-N6-H14 63° | 4.0 |
| 3 | C1-O2-C3-O4 -66°; O2-C3-O4-Si5 -177°; C3-O4-Si5-N6 179°; O4-Si5-N6-H14 75° | 12.3 |

COCO[SiH2][Si](C)(C)C

| conformer | shape | relative energy (kJ/mol) |
| --- | --- | --- |
| 1 | C1-O2-C3-O4 71°; O2-C3-O4-Si5 78°; C3-O4-Si5-Si6 -61°; O4-Si5-Si6-C7 73° | 0.0 |
| 2 | C1-O2-C3-O4 68°; O2-C3-O4-Si5 57°; C3-O4-Si5-Si6 164°; O4-Si5-Si6-C7 -177° | 1.4 |
| 3 | C1-O2-C3-O4 -67°; O2-C3-O4-Si5 -180°; C3-O4-Si5-Si6 179°; O4-Si5-Si6-C7 -59° | 7.3 |
| 4 | C1-O2-C3-O4 175°; O2-C3-O4-Si5 -51°; C3-O4-Si5-Si6 77°; O4-Si5-Si6-C7 -94° | 7.6 |
| 5 | C1-O2-C3-O4 -66°; O2-C3-O4-Si5 -80°; C3-O4-Si5-Si6 -100°; O4-Si5-Si6-C7 176° | 8.7 |

COCO[SiH2]c1ccncc1

| conformer | shape | relative energy (kJ/mol) |
| --- | --- | --- |
| 1 | C1-O2-C3-O4 -70°; O2-C3-O4-Si5 -60°; C3-O4-Si5-C6 86°; O4-Si5-C6-C7 -79° | 0.0 |
| 2 | C1-O2-C3-O4 71°; O2-C3-O4-Si5 49°; C3-O4-Si5-C6 47°; O4-Si5-C6-C7 -78° | 0.8 |
| 3 | C1-O2-C3-O4 70°; O2-C3-O4-Si5 54°; C3-O4-Si5-C6 162°; O4-Si5-C6-C7 -16° | 3.7 |
| 4 | C1-O2-C3-O4 -67°; O2-C3-O4-Si5 -160°; C3-O4-Si5-C6 57°; O4-Si5-C6-C7 38° | 10.4 |

COC[SiH2]OC

| conformer | shape | relative energy (kJ/mol) |
| --- | --- | --- |
| 1 | C1-O2-C3-Si4 179°; O2-C3-Si4-O5 63°; C3-Si4-O5-C6 -69° | 0.0 |
| 2 | C1-O2-C3-Si4 180°; O2-C3-Si4-O5 54°; C3-Si4-O5-C6 47° | 3.7 |
| 3 | C1-O2-C3-Si4 -179°; O2-C3-Si4-O5 72°; C3-Si4-O5-C6 -173° | 4.4 |
| 4 | C1-O2-C3-Si4 -180°; O2-C3-Si4-O5 179°; C3-Si4-O5-C6 -71° | 4.4 |
| 5 | C1-O2-C3-Si4 -83°; O2-C3-Si4-O5 68°; C3-Si4-O5-C6 -177° | 8.3 |